Bond dissociation enthalpy by substituent, calculated (gas phase, 298.15 K, ±0.5 kcal/mol)

| substituent | molecule | product | bond dissociation enthalpy (kcal/mol) |
| --- | --- | --- | --- |
| methylthio | CSc1cncc(C2CC2)c1 | CSc1[c]c(C2CC2)cnc1 + [H] | 111.1 |
| methoxycarbonyl | COC(=O)c1cncc(C2CC2)c1 | COC(=O)c1[c]c(C2CC2)cnc1 + [H] | 113.0 |
| methylsulfonyl | CS(=O)(=O)c1cncc(C2CC2)c1 | CS(=O)(=O)c1[c]c(C2CC2)cnc1 + [H] | 113.3 |
| H | 3-cyclopropylpyridine (c1cncc(C2CC2)c1) | [c]1ccncc1C1CC1 + [H] | 111.4 |
| formyl | O=Cc1cncc(C2CC2)c1 | O=Cc1[c]c(C2CC2)cnc1 + [H] | 113.8 |
| acetoxy | CC(=O)Oc1cncc(C2CC2)c1 | CC(=O)Oc1[c]c(C2CC2)cnc1 + [H] | 113.7 |
| amino | Nc1cncc(C2CC2)c1 | Nc1[c]c(C2CC2)cnc1 + [H] | 112.2 |
| tert-butyl | CC(C)(C)c1cncc(C2CC2)c1 | CC(C)(C)c1[c]c(C2CC2)cnc1 + [H] | 110.2 |
| cyclopropyl | c1ncc(C2CC2)cc1C1CC1 | [c]1c(C2CC2)cncc1C1CC1 + [H] | 110.6 |
| chloro | Clc1cncc(C2CC2)c1 | Clc1[c]c(C2CC2)cnc1 + [H] | 113.0 |
| ethyl | CCc1cncc(C2CC2)c1 | CCc1[c]c(C2CC2)cnc1 + [H] | 111.2 |
| vinyl | C=Cc1cncc(C2CC2)c1 | C=Cc1[c]c(C2CC2)cnc1 + [H] | 111.1 |
| cyano | N#Cc1cncc(C2CC2)c1 | N#Cc1[c]c(C2CC2)cnc1 + [H] | 113.4 |
| hydroxy | Oc1cncc(C2CC2)c1 | Oc1[c]c(C2CC2)cnc1 + [H] | 112.9 |
| nitro | O=[N+]([O-])c1cncc(C2CC2)c1 | O=[N+]([O-])c1[c]c(C2CC2)cnc1 + [H] | 114.7 |
| acetamido | CC(=O)Nc1cncc(C2CC2)c1 | CC(=O)Nc1[c]c(C2CC2)cnc1 + [H] | 113.2 |
| isopropyl | CC(C)c1cncc(C2CC2)c1 | CC(C)c1[c]c(C2CC2)cnc1 + [H] | 110.8 |
| dimethylamino | CN(C)c1cncc(C2CC2)c1 | CN(C)c1[c]c(C2CC2)cnc1 + [H] | 110.4 |
| acetyl | CC(=O)c1cncc(C2CC2)c1 | CC(=O)c1[c]c(C2CC2)cnc1 + [H] | 112.7 |
| methoxy | COc1cncc(C2CC2)c1 | COc1[c]c(C2CC2)cnc1 + [H] | 111.7 |
| carbamoyl | NC(=O)c1cncc(C2CC2)c1 | NC(=O)c1[c]c(C2CC2)cnc1 + [H] | 110.9 |
| bromo | Brc1cncc(C2CC2)c1 | Brc1[c]c(C2CC2)cnc1 + [H] | 112.9 |
| carboxy | O=C(O)c1cncc(C2CC2)c1 | O=C(O)c1[c]c(C2CC2)cnc1 + [H] | 113.1 |
| methyl | Cc1cncc(C2CC2)c1 | Cc1[c]c(C2CC2)cnc1 + [H] | 111.2 |
| trifluoromethyl | FC(F)(F)c1cncc(C2CC2)c1 | FC(F)(F)c1[c]c(C2CC2)cnc1 + [H] | 113.0 |
| benzyl | c1ccc(Cc2cncc(C3CC3)c2)cc1 | [c]1c(Cc2ccccc2)cncc1C1CC1 + [H] | 111.9 |
| mercapto | Sc1cncc(C2CC2)c1 | Sc1[c]c(C2CC2)cnc1 + [H] | 112.1 |
| phenyl | c1ccc(-c2cncc(C3CC3)c2)cc1 | [c]1c(-c2ccccc2)cncc1C1CC1 + [H] | 111.5 |
| fluoro | Fc1cncc(C2CC2)c1 | Fc1[c]c(C2CC2)cnc1 + [H] | 114.3 |
| ethynyl | C#Cc1cncc(C2CC2)c1 | C#Cc1[c]c(C2CC2)cnc1 + [H] | 112.8 |
| aminomethyl | NCc1cncc(C2CC2)c1 | NCc1[c]c(C2CC2)cnc1 + [H] | 112.4 |
| hydroxymethyl | OCc1cncc(C2CC2)c1 | OCc1[c]c(C2CC2)cnc1 + [H] | 112.2 |

| substituent | molecule | product | bond dissociation enthalpy (kcal/mol) |
| --- | --- | --- | --- |
| acetyl | CC(=O)COCOCc1ccccc1 | CC(=O)C[O] + [CH2]OCc1ccccc1 | 88.2 |
| formyl | O=CCOCOCc1ccccc1 | [O]CC=O + [CH2]OCc1ccccc1 | 90.1 |
| dimethylamino | CN(C)COCOCc1ccccc1 | CN(C)C[O] + [CH2]OCc1ccccc1 | 89.3 |
| cyclobutyl | c1ccc(COCOCC2CCC2)cc1 | [CH2]OCc1ccccc1 + [O]CC1CCC1 | 89.2 |
| H | COCOCc1ccccc1 | C[O] + [CH2]OCc1ccccc1 | 89.2 |
| 4-pyridyl | c1ccc(COCOCc2ccncc2)cc1 | [CH2]OCc1ccccc1 + [O]Cc1ccncc1 | 90.2 |
| allyl | C=CCCOCOCc1ccccc1 | C=CCC[O] + [CH2]OCc1ccccc1 | 89.6 |
| 4-aminophenyl | Nc1ccc(COCOCc2ccccc2)cc1 | Nc1ccc(C[O])cc1 + [CH2]OCc1ccccc1 | 89.8 |

| substituent | molecule | product | bond dissociation enthalpy (kcal/mol) |
| --- | --- | --- | --- |
| amino | N#CCCCCN | [CH2]CCC#N + [CH2]N | 83.0 |
| methoxy | COCCCCC#N | [CH2]OC + [CH2]CCC#N | 87.5 |
| acetamido | CC(=O)NCCCCC#N | [CH2]NC(C)=O + [CH2]CCC#N | 85.0 |
| ethyl | CCCCCCC#N | [CH2]CC + [CH2]CCC#N | 89.4 |
| nitro | N#CCCCC[N+](=O)[O-] | [CH2]CCC#N + [CH2][N+](=O)[O-] | 91.1 |
| methoxycarbonyl | COC(=O)CCCCC#N | [CH2]C(=O)OC + [CH2]CCC#N | 86.9 |
| formyl | N#CCCCCC=O | [CH2]CCC#N + [CH2]C=O | 83.4 |
| bromo | N#CCCCCBr | [CH2]CCC#N + [CH2]Br | 90.4 |
| isopropyl | CC(C)CCCCC#N | [CH2]C(C)C + [CH2]CCC#N | 89.3 |
| dimethylamino | CN(C)CCCCC#N | [CH2]N(C)C + [CH2]CCC#N | 82.3 |
| chloro | N#CCCCCCl | [CH2]CCC#N + [CH2]Cl | 89.1 |
| carboxy | N#CCCCCC(=O)O | [CH2]CCC#N + [CH2]C(=O)O | 86.1 |
| trifluoromethyl | N#CCCCCC(F)(F)F | [CH2]CCC#N + [CH2]C(F)(F)F | 92.6 |
| carbamoyl | N#CCCCCC(N)=O | [CH2]CCC#N + [CH2]C(N)=O | 88.1 |
| cyano | N#CCCCCC#N | [CH2]C#N + [CH2]CCC#N | 83.5 |
| H | CCCCC#N | [CH3] + [CH2]CCC#N | 90.0 |
| tert-butyl | CC(C)(C)CCCCC#N | [CH2]C(C)(C)C + [CH2]CCC#N | 89.4 |
| aminomethyl | N#CCCCCCN | [CH2]CCC#N + [CH2]CN | 89.6 |
| fluoro | N#CCCCCF | [CH2]CCC#N + [CH2]F | 92.4 |
| acetyl | CC(=O)CCCCC#N | [CH2]C(C)=O + [CH2]CCC#N | 85.3 |
| methyl | CCCCCC#N | [CH2]C + [CH2]CCC#N | 89.0 |
| cyclopropyl | N#CCCCCC1CC1 | [CH2]CCC#N + [CH2]C1CC1 | 86.8 |
| acetoxy | CC(=O)OCCCCC#N | [CH2]OC(C)=O + [CH2]CCC#N | 90.3 |
| phenyl | N#CCCCCc1ccccc1 | [CH2]CCC#N + [CH2]c1ccccc1 | 78.0 |
| benzyl | N#CCCCCCc1ccccc1 | [CH2]CCC#N + [CH2]Cc1ccccc1 | 90.3 |
| ethynyl | C#CCCCCC#N | C#C[CH2] + [CH2]CCC#N | 79.2 |
| methylthio | CSCCCCC#N | [CH2]SC + [CH2]CCC#N | 82.3 |
| methylsulfonyl | CS(=O)(=O)CCCCC#N | [CH2]S(C)(=O)=O + [CH2]CCC#N | 93.9 |
| hydroxy | N#CCCCCO | [CH2]CCC#N + [CH2]O | 87.2 |
| vinyl | C=CCCCCC#N | [CH2]C=C + [CH2]CCC#N | 75.2 |
| hydroxymethyl | N#CCCCCCO | [CH2]CCC#N + [CH2]CO | 89.9 |
| mercapto | N#CCCCCS | [CH2]CCC#N + [CH2]S | 83.6 |